## Deprotonation enthalpies, computed (isolated molecules, 298.15 K, machine-learned potential, ±2 kJ/mol)

### O=C(S)C=CC(O)Cc1ccccc1

ion formed: atom | deprotonation enthalpy (kJ/mol)
- O=C([S-])C=CC(O)Cc1ccccc1: S | 1360
- O=C(S)C=CC([O-])Cc1ccccc1: O | 1487

### CS(=O)(=O)c1ncccc1S

- CS(=O)(=O)c1ncccc1[S-]: S | 1369
- [CH2-]S(=O)(=O)c1ncccc1S: C | 1500

### NC(=O)c1ccncc1O

- NC(=O)c1ccncc1[O-]: O | 1379
- [NH-]C(=O)c1ccncc1O: N | 1402